## Computed reaction energies (gas phase, 298.15 K, ±0.8 kcal/mol)

| reaction | heat of reaction (kcal/mol) | Gibbs energy of reaction (kcal/mol) | log10 K |
| --- | --- | --- | --- |
| O=C(C=CCCc1ccccc1)CF + [H][H] -> OC(C=CCCc1ccccc1)CF | -16.0 | -6.8 | 5.0 |
| N#CC1CC(C2CC2)OC1=O + ClCl -> N#CC1CC(C2(Cl)CC2)OC1=O + Cl | -28.8 | -27.8 | 20.3 |
| CS(=O)(=O)c1nccc(Cc2ccccc2)n1 + ClCl -> CS(=O)(=O)c1nccc(Cc2ccc(Cl)cc2)n1 + Cl | -29.2 | -28.5 | 20.9 |